Computed geometry and vibrations of CP(C)[C@@H]1Cc2cncnc21, C8H11N2P (gas phase, Å, at the energy minimum)

Harmonic vibrations (cm^-1): 61, 71, 116, 185, 206, 218, 238, 263, 298, 330, 356, 470, 511, 599, 633, 685, 706, 728, 775, 815, 826, 870, 892, 929, 936, 951, 971, 987, 1005, 1077, 1101, 1158, 1183, 1197, 1204, 1227, 1298, 1302, 1318, 1333, 1416, 1463, 1465, 1471, 1475, 1483, 1485, 1620, 1634, 3028, 3030, 3071, 3077, 3118, 3122, 3123, 3124, 3129, 3180, 3191
Zero-point energy: 111.1 kcal/mol
Entropy at 298.15 K (vibrations below 60 cm^-1 counted as 60): 427.2 J/(mol K)
Rotational constants (GHz): 1.882, 0.724, 0.633

22
CP(C)[C@@H]1Cc2cncnc21 C8H11N2P
C -1.51 -1.58 1.79
H -1.64 -2.57 2.21
N -2.62 -0.83 1.66
C -0.33 0.25 0.86
H 1.70 2.79 -1.06
C -2.50 0.39 1.14
H -0.63 -0.24 -1.78
C 1.19 -1.19 1.19
H 1.73 1.00 1.13
C 1.08 2.06 -1.57
H 1.77 -1.26 2.11
H 1.50 -1.97 0.51
H 0.52 -0.56 -3.09
C -0.31 -1.04 1.38
H -3.42 0.96 1.06
P 1.70 0.37 -1.20
H 0.04 2.18 -1.27
H 0.44 -1.66 -1.71
C 0.37 -0.61 -2.01
C 1.16 0.27 0.57
H 1.17 2.24 -2.64
N -1.39 1.02 0.71